Calculated reaction energies (gas phase, 298.15 K, ±3 kJ/mol)

| reaction | heat of reaction (kJ/mol) | Gibbs energy of reaction (kJ/mol) |
| --- | --- | --- |
| O=Cc1cccc2ccc(C(=O)O)cc12 + C#N = N#CC(O)c1cccc2ccc(C(=O)O)cc12 | -41.7 | 4.4 |
| O=Cc1cccc2ccc(C(=O)O)cc12 + [H][H] = O=C(O)c1ccc2cccc(CO)c2c1 | -64.6 | -28.9 |
| O=Cc1cccc2ccc(CO)cc12 + O[N+](=O)[O-] = O=Cc1cccc2cc([N+](=O)[O-])c(CO)cc12 + O | -117.9 | -108.3 |
| O=Cc1cccc2ccc(CO)cc12 + O[N+](=O)[O-] = O=Cc1cccc2ccc(CO)c([N+](=O)[O-])c12 + O | -88.9 | -77.4 |
| O=Cc1cccc2ccc(Cl)cc12 + CN = CN=Cc1cccc2ccc(Cl)cc12 + O | -20.6 | -15.2 |
| O=Cc1cccc2ccc(Cl)cc12 + CO = COC(O)c1cccc2ccc(Cl)cc12 | -36.1 | 16.8 |
| O=Cc1cccc2ccc(O)cc12 + CO = COC(O)c1cccc2ccc(O)cc12 | -31.1 | 21.4 |
| O=Cc1cccc2ccc(O)cc12 + NO = ON=Cc1cccc2ccc(O)cc12 + O | -47.0 | -42.0 |
| O=[N+]([O-])c1ccc2cccc(S)c2c1 + ClCl = O=[N+]([O-])c1ccc2c(Cl)ccc(S)c2c1 + Cl | -117.7 | -115.6 |
| O=[N+]([O-])c1ccc2cccc(S)c2c1 + O[N+](=O)[O-] = O=[N+]([O-])c1cc(S)c2cc([N+](=O)[O-])ccc2c1 + O | -117.2 | -110.6 |
| O=[N+]([O-])c1ccc2cccc([N+](=O)[O-])c2c1 + ClCl = O=[N+]([O-])c1ccc2cc(Cl)cc([N+](=O)[O-])c2c1 + Cl | -115.1 | -113.0 |
| O=[N+]([O-])c1ccc2cccc([N+](=O)[O-])c2c1 + O[N+](=O)[O-] = O=[N+]([O-])c1cc2cccc([N+](=O)[O-])c2cc1[N+](=O)[O-] + O | -77.6 | -71.0 |
| O=[N+]([O-])c1ccc2ccccc2c1 + ClCl = O=[N+]([O-])c1ccc2cccc(Cl)c2c1 + Cl | -118.9 | -116.5 |
| O=[N+]([O-])c1ccc2ccccc2c1 + 3 [H][H] = Nc1ccc2ccccc2c1 + 2 O | -456.9 | -443.4 |
| O=[N+]([O-])c1cccc2ccc(Br)cc12 + 3 [H][H] = Nc1cccc2ccc(Br)cc12 + 2 O | -473.9 | -460.4 |
| O=[N+]([O-])c1cccc2ccc(Br)cc12 + Cl = O=[N+]([O-])c1cccc2ccc(Cl)cc12 + Br | 4.2 | 4.1 |